Calculated conformers (isolated molecules, atoms numbered as in the SMILES, hydrogens last, ±0.1 kcal/mol)

CO[C@H]1C=CCC[C@@H]1c1ccc(F)cc1:

conformer: shape | ΔE (kcal/mol)
1: C1-O2-C3-C4 132°; C7-C8-C9-C10 -46° | 0.00
2: C1-O2-C3-C4 154°; C7-C8-C9-C10 -91° | 0.53
3: C1-O2-C3-C4 -64°; C7-C8-C9-C10 -88° | 2.14

CO[C@H]1C=CCC[C@H]1c1ccco1:

1: C1-O2-C3-C4 144°; C7-C8-C9-C10 14° | 0.00
2: C1-O2-C3-C4 175°; C7-C8-C9-C10 118° | 0.15
3: C1-O2-C3-C4 69°; C7-C8-C9-C10 3° | 0.50
4: C1-O2-C3-C4 140°; C7-C8-C9-C10 -141° | 1.06
5: C1-O2-C3-C4 66°; C7-C8-C9-C10 101° | 1.10